**Computed proton affinities (gas phase, 298.15 K, from a machine-learned potential, ±2 kJ/mol)**

O=Cc1cc(S)[nH]n1:

ion formed: atom, proton affinity (kJ/mol)
- O=Cc1cc(S)[nH][nH+]1: N, 864.1
- [OH+]=Cc1cc(S)[nH]n1: O, 834.7
- O=Cc1cc([SH2+])[nH]n1: S, 712.8

O=Cc1cc([N+](=O)[O-])n[nH]1:

- O=Cc1cc([N+](=O)[O-])[nH+][nH]1: N, 801.7
- O=[N+]([O-])c1cc(C=[OH+])[nH]n1: O, 755.5

O=[N+]([O-])c1cc(-c2ccccc2)n[nH]1:

- O=[N+]([O-])c1cc(-c2ccccc2)[nH+][nH]1: N, 857.1